## Calculated tautomeric equilibria (gas phase, 298.15 K, from a machine-learned potential, ±2 kJ/mol)

tautomer A: tautomer B, ΔH (A to B) (kJ/mol), ΔG (A to B) (kJ/mol)
CC(C)(C)CNC(=O)CC#N: CC(C)(C)CN=C(O)CC#N, 69, 69
CC(C)(C)CNC(=O)CC#N: CC(C)(C)CNC(O)=CC#N, 66, 67
CC(C)(C)CNC(=O)CC(F)(F)F: CC(C)(C)CNC(O)=CC(F)(F)F, 90, 89
CC(C)(C)CNC(=O)CC(F)(F)F: CC(C)(C)CN=C(O)CC(F)(F)F, 61, 61
CC(C)(C)CNC(=O)CC(N)=O: CC(C)(C)CN=C(O)CC(N)=O, 56, 56
CC(C)(C)CNC(=O)CC(N)=O: CC(C)(C)CNC(O)=CC(=N)O, 120, 122
CC(C)(C)CNC(=O)CC(N)=O: CC(C)(C)CNC(=O)C=C(N)O, 36, 38
CC(C)(C)CNC(=O)CC(N)=O: CC(C)(C)CN=C(O)CC(=N)O, 115, 115
CC(C)(C)CNC(=O)CC1CC1: CC(C)(C)CNC(O)=CC1CC1, 100, 101
CC(C)(C)CNC(=O)CC1CC1: CC(C)(C)CN=C(O)CC1CC1, 59, 60
CC(C)(C)CNC(=O)CCO: CC(C)(C)CN=C(O)CCO, 57, 58
CC(C)(C)CNC(=O)CCO: CC(C)(C)CNC(O)=CCO, 106, 106
CC(C)(C)CNC(=O)CCl: CC(C)(C)CN=C(O)CCl, 65, 65
CC(C)(C)CNC(=O)CCl: CC(C)(C)CNC(O)=CCl, 101, 102
CC(C)(C)CNC(=O)CO: CC(C)(C)CNC(O)=CO, 114, 115
CC(C)(C)CNC(=O)CO: CC(C)(C)CNC(O)C=O, 83, 84
CC(C)(C)CNC(=O)CO: CC(C)(C)CN=C(O)CO, 59, 61
CC(C)CC(=O)NCBr: CC(C)CC(O)=NCBr, 56, 58
CC(C)CC(=O)NCBr: CC(C)C=C(O)NCBr, 100, 100
CC(C)CC(=O)NCC#N: CC(C)CC(O)=NCC#N, 56, 57
CC(C)CC(=O)NCC#N: CC(C)C=C(O)NCC#N, 102, 102
CC(C)CC(=O)NCC(=O)O: CC(C)C=C(O)NCC(=O)O, 109, 109
CC(C)CC(=O)NCC(=O)O: CC(C)CC(=O)NC=C(O)O, 80, 85
CC(C)CC(=O)NCC(=O)O: CC(C)CC(O)=NC=C(O)O, 135, 136
CC(C)CC(=O)NCC(=O)O: CC(C)C=C(O)NC=C(O)O, 214, 216
CC(C)CC(=O)NCCN: CC(C)C=C(O)NCCN, 113, 117
CC(C)CC(=O)NCCN: CC(C)CC(O)=NCCN, 50, 53
CC(C)CC(=O)NCCc1ccccc1: CC(C)C=C(O)NCCc1ccccc1, 109, 110
CC(C)CC(=O)NCCc1ccccc1: CC(C)CC(O)=NCCc1ccccc1, 60, 60